Isomers (computed, isolated molecules, 298.15 K, ±0.011 eV):

**C13H16O2**

{"isomer": "CC(C)C/C=C/c1cccc(C(=O)O)c1", "enthalpy_above_the_lowest_of_these_ev": 0.000}
{"isomer": "CC(C)C/C=C\\c1cccc(C(=O)O)c1", "enthalpy_above_the_lowest_of_these_ev": 0.079}

**C5H3N3O2**

{"isomer": "N#Cc1cc(C(=O)O)n[nH]1", "enthalpy_above_the_lowest_of_these_ev": 0.000}
{"isomer": "N#Cc1ccc([N+](=O)[O-])[nH]1", "enthalpy_above_the_lowest_of_these_ev": 2.851}
{"isomer": "C#Cc1nc(/C=N/O)no1", "enthalpy_above_the_lowest_of_these_ev": 4.380}

**C9H15ClF3N**

{"isomer": "CC[C@]1(C(F)(F)F)C[C@H](Cl)[C@@H](C)CN1", "enthalpy_above_the_lowest_of_these_ev": 0.000}
{"isomer": "CC[C@]1(C(F)(F)F)C[C@@H](Cl)[C@H](C)CN1", "enthalpy_above_the_lowest_of_these_ev": 0.043}
{"isomer": "CC[C@]1(C(F)(F)F)C[C@H](Cl)[C@H](C)CN1", "enthalpy_above_the_lowest_of_these_ev": 0.136}
{"isomer": "CC[C@]1(C(F)(F)F)C[C@@H](Cl)[C@@H](C)CN1", "enthalpy_above_the_lowest_of_these_ev": 0.214}